Calculated geometry and vibrations (isolated molecules, Å, at the energy minimum)

O=C(Oc1nnc[nH]1)n1ccnn1, C5H4N6O2

17
C5H4N6O2
N 0.8494 3.3928 -1.7467
C -0.3882 0.6656 -0.0441
C -0.2803 -1.5398 0.7550
C 1.6224 1.3409 -1.3761
H 2.1498 0.4098 -1.3007
C 1.8948 2.5285 -1.9763
N -0.0498 2.8077 -1.0423
O 0.2795 -0.4983 0.0751
N -1.4824 -1.5341 1.3779
N 0.3990 1.5398 -0.7976
H 2.7520 2.8271 -2.5496
N 0.3329 -2.6748 0.8591
H -2.4153 -3.1461 2.4569
H -2.1237 -0.7606 1.4140
N -0.5084 -3.4922 1.5993
O -1.4606 0.9299 0.4044
C -1.5710 -2.7964 1.8917

Harmonic vibrations (cm^-1): 47, 52, 77, 116, 171, 253, 328, 342, 391, 545, 601, 615, 684, 698, 705, 744, 761, 797, 839, 860, 897, 945, 960, 996, 1028, 1041, 1087, 1102, 1105, 1182, 1240, 1258, 1301, 1363, 1385, 1456, 1479, 1544, 1549, 1593, 1850, 3285, 3288, 3312, 3648
Zero-point energy: 296 kJ/mol
Entropy at 298.15 K (vibrations below 60 cm^-1 counted as 60): 420.3 J/(mol K)
Rotational constants (GHz): 3.154, 0.421, 0.371

O=C(Oc1nncc([N+](=O)[O-])n1)c1ccn(CCO)n1, C9H8N6O5

28
C9H8N6O5
C -0.8159 -1.2893 2.4685
H 3.1837 0.0320 -1.6402
O -1.6211 -3.8559 2.1998
N 0.0910 0.8574 -0.9875
C -0.3160 2.1152 -0.8006
C 1.7843 2.2461 -1.4106
C 0.7102 3.0344 -1.0622
O -2.7573 -3.4319 0.3920
H 0.6624 4.1049 -0.9925
N -2.0700 -3.1138 1.3366
H -0.0067 -1.1526 -0.7306
H 1.8438 -0.6656 -2.5730
H 2.6233 -2.0900 -0.6325
H 2.7939 2.4933 -1.6863
N 1.3697 0.9581 -1.3517
H -0.3425 -1.9883 3.1366
C -1.9034 0.4136 0.8421
O 0.6179 -1.8778 -0.5986
N -1.0847 0.8763 1.7830
C -1.6883 2.4192 -0.3687
N -0.5181 -0.0009 2.6005
O -2.1960 3.4932 -0.4111
C -1.7193 -1.6780 1.4867
O -2.4500 1.3099 0.0070
C 2.1346 -0.2553 -1.6062
N -2.2815 -0.8492 0.6543
H 2.0582 -0.8176 0.4610
C 1.8976 -1.2875 -0.5156

Harmonic vibrations (cm^-1): 20, 31, 44, 49, 59, 82, 103, 137, 168, 179, 195, 212, 248, 315, 341, 355, 390, 414, 444, 500, 516, 543, 586, 604, 607, 637, 670, 689, 699, 748, 766, 781, 797, 813, 852, 885, 894, 927, 949, 964, 1016, 1034, 1035, 1076, 1095, 1098, 1106, 1109, 1168, 1218, 1236, 1247, 1259, 1359, 1371, 1373, 1391, 1398, 1418, 1443, 1461, 1467, 1490, 1511, 1521, 1546, 1561, 1605, 1644, 1852, 3008, 3068, 3108, 3131, 3256, 3268, 3291, 3717
Zero-point energy: 509 kJ/mol
Entropy at 298.15 K (vibrations below 60 cm^-1 counted as 60): 557.8 J/(mol K)
Rotational constants (GHz): 0.551, 0.285, 0.221